## Tautomeric equilibria, computed (gas phase, 298.15 K, from a machine-learned potential, ±1.5 kJ/mol)

| tautomer A | tautomer B | ΔH (A to B) (kJ/mol) | ΔG (A to B) (kJ/mol) |
| --- | --- | --- | --- |
| O=C(O)C1CCNO1 | OC(O)=C1CCNO1 | 103 | 98 |